Reaction energies, computed (gas phase, 298.15 K, ±0.6 kcal/mol)

reaction: type, ΔH (kcal/mol), ΔG (kcal/mol)
- NNc1ccoc1 + ClCl (chlorine) = NNc1coc(Cl)c1 + Cl (hydrogen chloride): chlorination of the aromatic ring, -26.8, -26.4
- O=[N+]([O-])C1CCCC1O + 3 [H][H] (hydrogen) = NC1CCCC1O + 2 O (water): reduction of the nitro group with hydrogen, -104.7, -101.2
- Nc1ccnc(S)c1 + ClCl (chlorine) = Nc1cc(S)ncc1Cl + Cl (hydrogen chloride): chlorination of the aromatic ring, -29.4, -28.9